**Conformers, calculated (isolated molecules, atoms numbered as in the SMILES, hydrogens last, from a machine-learned potential, ±0.4 kJ/mol)**

O=C(N[C@@H]1C[C@H]2CCCS[C@H]2C1)c1nsc2ccccc12

conformer: shape | relative energy (kJ/mol)
1: O1-C2-N3-C4 -3°; C2-N3-C4-C5 56°; O1-C2-C13-N14 176°; C5 on C6 axial; C12 on C11 equatorial | 0.0
2: O1-C2-N3-C4 1°; C2-N3-C4-C5 -72°; O1-C2-C13-N14 -179°; C5 on C6 axial; C12 on C11 equatorial | 3.3
3: O1-C2-N3-C4 3°; C2-N3-C4-C5 -157°; O1-C2-C13-N14 -175°; C5 on C6 equatorial; C12 on C11 axial | 4.4
4: O1-C2-N3-C4 -1°; C2-N3-C4-C5 -173°; O1-C2-C13-N14 179°; C5 on C6 axial; C12 on C11 equatorial | 4.6
5: O1-C2-N3-C4 2°; C2-N3-C4-C5 -169°; O1-C2-C13-N14 -175° | 14.6

O=C(N[C@@H]1C[C@@H]2CCCS[C@@H]2O1)c1ccccn1

1: O1-C2-N3-C4 8°; C2-N3-C4-C5 -145°; O1-C2-C13-C14 1°; C5 on C6 axial; O12 on C11 equatorial | 0.0
2: O1-C2-N3-C4 9°; C2-N3-C4-C5 -143°; O1-C2-C13-C14 0° | 13.6
3: O1-C2-N3-C4 -11°; C2-N3-C4-C5 53°; O1-C2-C13-C14 -2°; hydrogen bond N3-H···N18 2.14 Å | 15.1
4: O1-C2-N3-C4 3°; C2-N3-C4-C5 -77°; O1-C2-C13-C14 1° | 16.1

O=C(N[C@@H]1C[C@H]2CCCS[C@@H]2O1)c1ccccn1

1: O1-C2-N3-C4 5°; C2-N3-C4-C5 -79°; O1-C2-C13-C14 1°; C5 on C6 equatorial; O12 on C11 equatorial | 0.0
2: O1-C2-N3-C4 -10°; C2-N3-C4-C5 45°; O1-C2-C13-C14 -2°; C5 on C6 equatorial; O12 on C11 equatorial | 4.9
3: O1-C2-N3-C4 7°; C2-N3-C4-C5 -80°; O1-C2-C13-C14 0° | 15.9
4: O1-C2-N3-C4 -10°; C2-N3-C4-C5 47°; O1-C2-C13-C14 0° | 20.5
5: O1-C2-N3-C4 -165°; C2-N3-C4-C5 -105°; O1-C2-C13-C14 21°; C5 on C6 equatorial; O12 on C11 equatorial | 28.0